## Computed conformers (gas phase, atoms numbered as in the SMILES, hydrogens last, ±0.1 kcal/mol)

### OC[C@H](CCl)c1cccs1

conformer: shape, relative energy (kcal/mol)
1: H11-O1-C2-C3 -57°; O1-C2-C3-C4 -178°; C2-C3-C4-Cl5 64°; C2-C3-C6-C7 -113°, 0.00
2: H11-O1-C2-C3 -86°; O1-C2-C3-C4 49°; C2-C3-C4-Cl5 55°; C2-C3-C6-C7 48°, 0.27
3: H11-O1-C2-C3 70°; O1-C2-C3-C4 60°; C2-C3-C4-Cl5 174°; C2-C3-C6-C7 -107°, 0.41
4: H11-O1-C2-C3 -55°; O1-C2-C3-C4 -176°; C2-C3-C4-Cl5 173°; C2-C3-C6-C7 -116°, 0.50
5: H11-O1-C2-C3 172°; O1-C2-C3-C4 -57°; C2-C3-C4-Cl5 -61°; C2-C3-C6-C7 49°, 0.84

### OC[C@H](CF)CCc1ccccc1

1: H14-O1-C2-C3 -55°; O1-C2-C3-C4 78°; C2-C3-C4-F5 -58°; C2-C3-C6-C7 -54°; C3-C6-C7-C8 -176°, 0.00
2: H14-O1-C2-C3 85°; O1-C2-C3-C4 68°; C2-C3-C4-F5 63°; C2-C3-C6-C7 -61°; C3-C6-C7-C8 80°, 0.18
3: H14-O1-C2-C3 -169°; O1-C2-C3-C4 65°; C2-C3-C4-F5 59°; C2-C3-C6-C7 -170°; C3-C6-C7-C8 59°, 0.57
4: H14-O1-C2-C3 54°; O1-C2-C3-C4 -75°; C2-C3-C4-F5 53°; C2-C3-C6-C7 -176°; C3-C6-C7-C8 58°, 0.64
5: H14-O1-C2-C3 -51°; O1-C2-C3-C4 73°; C2-C3-C4-F5 -64°; C2-C3-C6-C7 -172°; C3-C6-C7-C8 175°, 0.89

### OCC(CO)B(O)O

1: H9-O1-C2-C3 -180°; O1-C2-C3-C4 177°; C2-C3-C4-O5 -170°; C3-C4-O5-H15 -60°; C2-C3-B6-O7 33°; hydrogen bond O5-H···O8 2.04 Å; hydrogen bond O7-H···O1 1.90 Å, 0.00
2: H9-O1-C2-C3 -178°; O1-C2-C3-C4 -60°; C2-C3-C4-O5 179°; C3-C4-O5-H15 -76°; C2-C3-B6-O7 -26°; hydrogen bond O8-H···O5 1.90 Å, 0.71
3: H9-O1-C2-C3 178°; O1-C2-C3-C4 -173°; C2-C3-C4-O5 57°; C3-C4-O5-H15 62°; C2-C3-B6-O7 -32°; hydrogen bond O7-H···O1 1.89 Å, 4.81

### OCC(CO)C1CC1

1: H9-O1-C2-C3 71°; O1-C2-C3-C4 63°; C2-C3-C4-O5 -68°; C3-C4-O5-H15 49°; C2-C3-C6-C7 -76°; hydrogen bond O5-H···O1 2.04 Å, 0.00
2: H9-O1-C2-C3 179°; O1-C2-C3-C4 61°; C2-C3-C4-O5 -72°; C3-C4-O5-H15 48°; C2-C3-C6-C7 -150°; hydrogen bond O5-H···O1 2.00 Å, 0.28
3: H9-O1-C2-C3 174°; O1-C2-C3-C4 47°; C2-C3-C4-O5 51°; C3-C4-O5-H15 -79°; C2-C3-C6-C7 150°, 0.91
4: H9-O1-C2-C3 48°; O1-C2-C3-C4 -64°; C2-C3-C4-O5 65°; C3-C4-O5-H15 58°; C2-C3-C6-C7 27°; hydrogen bond O1-H···O5 2.04 Å, 1.23
5: H9-O1-C2-C3 73°; O1-C2-C3-C4 66°; C2-C3-C4-O5 65°; C3-C4-O5-H15 -169°; C2-C3-C6-C7 -78°, 1.40

### OCC(CO)CBr

1: H8-O1-C2-C3 52°; O1-C2-C3-C4 -74°; C2-C3-C4-O5 59°; C3-C4-O5-H14 174°; C2-C3-C6-Br7 169°; hydrogen bond O1-H···O5 2.01 Å, 0.00
2: H8-O1-C2-C3 178°; O1-C2-C3-C4 -62°; C2-C3-C4-O5 72°; C3-C4-O5-H14 -50°; C2-C3-C6-Br7 167°; hydrogen bond O5-H···O1 2.02 Å, 0.90
3: H8-O1-C2-C3 173°; O1-C2-C3-C4 172°; C2-C3-C4-O5 173°; C3-C4-O5-H14 -82°; C2-C3-C6-Br7 -71°, 1.09
4: H8-O1-C2-C3 -170°; O1-C2-C3-C4 59°; C2-C3-C4-O5 -76°; C3-C4-O5-H14 51°; C2-C3-C6-Br7 -64°; hydrogen bond O5-H···O1 2.01 Å, 1.35
5: H8-O1-C2-C3 -51°; O1-C2-C3-C4 75°; C2-C3-C4-O5 -56°; C3-C4-O5-H14 -178°; C2-C3-C6-Br7 176°; hydrogen bond O1-H···O5 1.97 Å, 1.38

### OCC(CO)CC(F)F

1: H10-O1-C2-C3 81°; O1-C2-C3-C4 66°; C2-C3-C4-O5 -68°; C3-C4-O5-H16 47°; C2-C3-C6-C7 -53°; hydrogen bond O5-H···O1 2.04 Å, 0.00
2: H10-O1-C2-C3 52°; O1-C2-C3-C4 -76°; C2-C3-C4-O5 59°; C3-C4-O5-H16 176°; C2-C3-C6-C7 150°; hydrogen bond O1-H···O5 2.01 Å, 0.84
3: H10-O1-C2-C3 177°; O1-C2-C3-C4 -63°; C2-C3-C4-O5 -72°; C3-C4-O5-H16 168°; C2-C3-C6-C7 175°, 1.24
4: H10-O1-C2-C3 -178°; O1-C2-C3-C4 -178°; C2-C3-C4-O5 -69°; C3-C4-O5-H16 -84°; C2-C3-C6-C7 178°, 1.30
5: H10-O1-C2-C3 -51°; O1-C2-C3-C4 75°; C2-C3-C4-O5 -55°; C3-C4-O5-H16 177°; C2-C3-C6-C7 177°; hydrogen bond O1-H···O5 1.98 Å, 1.68